## Electron affinities of radicals (computed, isolated molecules, 298.15 K, ±1.8 kJ/mol)

radical,anion,electron affinity (kJ/mol)
C=CC(=C)C([NH])=O,C=CC(=C)C([NH-])=O,291